## Bond strengths of COc1ncnnc1Br (computed, isolated molecules, 298.15 K, ±2 kJ/mol)

{"bond": "C-H", "radicals_formed": "COc1n[c]nnc1Br + [H]", "bond_dissociation_enthalpy_kj_per_mol": 462.7}
{"bond": "C-O", "radicals_formed": "C[O] + Brc1[c]ncnn1", "bond_dissociation_enthalpy_kj_per_mol": 442.5}
{"bond": "C-H", "radicals_formed": "[CH2]Oc1ncnnc1Br + [H]", "bond_dissociation_enthalpy_kj_per_mol": 417.9}
{"bond": "C-O", "radicals_formed": "[CH3] + [O]c1ncnnc1Br", "bond_dissociation_enthalpy_kj_per_mol": 325.8}
{"bond": "C-Br", "radicals_formed": "COc1[c]nncn1 + [Br]", "bond_dissociation_enthalpy_kj_per_mol": 318.4}